Electron affinities of radicals, calculated (isolated molecules, 298.15 K, ±0.5 kcal/mol):

{"radical": "CC([NH])=CCl", "anion": "CC([NH-])=CCl", "electron_affinity_kcal_per_mol": 35.8}
{"radical": "[CH2]C(=O)c1nc(C#N)co1", "anion": "[CH2-]C(=O)c1nc(C#N)co1", "electron_affinity_kcal_per_mol": 61.5}